Proton affinity by substituent, calculated (gas phase, 298.15 K, machine-learned potential, ±1.9 kJ/mol)

substituent: molecule; product; proton affinity (kJ/mol)
nitro: O=[N+]([O-])c1coc(O)n1; O=[N+]([O-])c1coc(O)[nH+]1; 822.7
bromo: Oc1nc(Br)co1; Oc1[nH+]c(Br)co1; 867.5
formyl: O=Cc1coc(O)n1; O=Cc1coc(O)[nH+]1; 868.2
carboxy: O=C(O)c1coc(O)n1; O=C(O)c1coc(O)[nH+]1; 876.1
methyl: Cc1coc(O)n1; Cc1coc(O)[nH+]1; 903.0
ethyl: CCc1coc(O)n1; CCc1coc(O)[nH+]1; 906.9
isopropyl: CC(C)c1coc(O)n1; CC(C)c1coc(O)[nH+]1; 910.4
aminomethyl: NCc1coc(O)n1; NCc1coc(O)[nH+]1; 920.2